**Computed conformers (isolated molecules, atoms numbered as in the SMILES, hydrogens last, ±0.004 eV)**

C#CCc1cccc(/C=C/c2ccc(N)cc2)c1:

conformer: shape, ΔE (eV)
- 1: C2-C3-C4-C5 176°; C7-C8-C9-C10 -176°; C9-C10-C11-C12 -175°; C13-C14-N15-H29 -26°, 0.000
- 2: C2-C3-C4-C5 -16°; C7-C8-C9-C10 -7°; C9-C10-C11-C12 178°; C13-C14-N15-H29 26°, 0.012
- 3: C2-C3-C4-C5 17°; C7-C8-C9-C10 -15°; C9-C10-C11-C12 -12°; C13-C14-N15-H29 -26°, 0.013
- 4: C2-C3-C4-C5 98°; C7-C8-C9-C10 -9°; C9-C10-C11-C12 173°; C13-C14-N15-H29 -156°, 0.031
- 5: C2-C3-C4-C5 88°; C7-C8-C9-C10 175°; C9-C10-C11-C12 -6°; C13-C14-N15-H29 157°, 0.032

C#CCc1cccc(/C=C/c2cccs2)c1:

- 1: C2-C3-C4-C5 67°; C7-C8-C9-C10 -170°; C9-C10-C11-C12 -176°, 0.000
- 2: C2-C3-C4-C5 115°; C7-C8-C9-C10 -9°; C9-C10-C11-C12 178°, 0.001
- 3: C2-C3-C4-C5 -95°; C7-C8-C9-C10 -177°; C9-C10-C11-C12 179°, 0.004
- 4: C2-C3-C4-C5 78°; C7-C8-C9-C10 8°; C9-C10-C11-C12 -179°, 0.005
- 5: C2-C3-C4-C5 -81°; C7-C8-C9-C10 4°; C9-C10-C11-C12 -180°, 0.005

C#CCc1cccc(/C=C\c2cccs2)c1:

- 1: C2-C3-C4-C5 10°; C7-C8-C9-C10 -137°; C9-C10-C11-C12 31°, 0.000
- 2: C2-C3-C4-C5 4°; C7-C8-C9-C10 -136°; C9-C10-C11-C12 34°, 0.001
- 3: C2-C3-C4-C5 100°; C7-C8-C9-C10 -139°; C9-C10-C11-C12 26°, 0.009
- 4: C2-C3-C4-C5 -79°; C7-C8-C9-C10 134°; C9-C10-C11-C12 -28°, 0.014
- 5: C2-C3-C4-C5 86°; C7-C8-C9-C10 137°; C9-C10-C11-C12 -29°, 0.026

C#Cc1cccc(/C=C/C#CC)c1:

- 1: C6-C7-C8-C9 3°, 0.000
- 2: C6-C7-C8-C9 178°, 0.000